## Reaction energies (calculated, gas phase, 298.15 K, ±0.7 kcal/mol)

{"reaction": "Cc1cnccc1S(C)(=O)=O + ClCl ⇌ Cc1cncc(Cl)c1S(C)(=O)=O + Cl", "type": "chlorination of the aromatic ring", "delta_h_kcal_per_mol": -22.6, "gibbs_energy_of_reaction_kcal_per_mol": -21.6}